A distorted molecule, calculated positions (Å) and forces (eV/Å, ±0.009). Atoms in the order of the SMILES, hydrogens last

C#Cc1ccc(C(F)F)cc1:

Energy above the relaxed shape: 0.270 eV

Positions:
C1 1.169 3.752 1.217
C2 0.807 2.648 0.919
C3 0.413 1.295 0.418
C4 0.489 0.963 -0.902
C5 0.070 -0.257 -1.323
C6 -0.395 -1.212 -0.396
C7 -0.885 -2.551 -0.880
F8 -0.261 -2.933 -1.989
F9 -0.652 -3.474 0.073
C10 -0.482 -0.879 0.957
C11 -0.027 0.357 1.348
H12 1.484 4.677 1.543
H13 0.835 1.680 -1.598
H14 0.120 -0.555 -2.372
H15 -1.926 -2.538 -1.136
H16 -0.795 -1.632 1.667
H17 -0.062 0.663 2.419

Forces:
C1 -0.221 -0.620 -0.057
C2 -0.522 -2.361 -1.251
C3 0.495 1.963 2.305
C4 0.047 0.628 -0.604
C5 -0.505 -2.182 -0.369
C6 -0.059 0.515 -0.452
C7 0.028 0.872 0.612
F8 0.854 -0.328 -0.956
F9 -0.125 -0.452 0.238
C10 0.405 -0.734 -0.600
C11 -0.317 0.919 1.676
H12 0.396 1.279 0.395
H13 0.313 0.559 -0.580
H14 0.024 0.258 0.352
H15 -0.767 -0.103 0.244
H16 -0.091 0.167 0.062
H17 0.044 -0.380 -1.016